## Geometry (calculated, gas phase, Å, at the energy minimum)

### C=CC/C=C\c1cccc(Oc2ccccc2)c1, C17H16O

Rotational constants (GHz): 0.565, 0.380, 0.259

34
C17H16O
C -0.72 2.27 -3.15
C 2.24 -1.80 0.79
C -2.08 -2.59 1.70
C 0.02 0.43 -1.21
H -1.66 0.33 3.35
C 0.99 1.27 -1.77
C -1.93 0.15 1.24
H 3.12 1.39 -2.13
H -2.73 1.53 -2.87
C 2.86 0.91 -0.12
H -2.14 -3.66 1.88
H -1.00 2.99 -3.91
C -1.80 -0.35 2.53
H 1.38 -0.91 2.47
H 2.55 1.21 1.95
C -1.69 1.47 -2.58
H 2.06 -2.81 1.13
C -1.88 -1.72 2.77
C 1.88 -0.75 1.52
H 2.73 -1.68 -0.17
C -1.31 0.55 -1.61
H -2.35 -2.77 -0.44
H -1.78 -2.10 3.77
H -1.87 1.21 1.04
C 0.61 2.18 -2.75
H 1.36 2.82 -3.20
O -2.29 -0.28 -1.10
C -2.12 -0.74 0.18
H 0.29 -0.33 -0.50
H 3.94 0.88 -0.00
C 2.06 0.69 1.12
C 2.40 1.18 -1.35
H 1.07 1.15 1.03
C -2.20 -2.11 0.41

### C1NC[C@@H]2OCO[C@@H]2O1, C5H9NO3

Rotational constants (GHz): 2.970, 1.738, 1.347

18
C5H9NO3
C -0.00 -1.19 -0.23
O -1.17 -0.03 1.40
H -0.90 1.22 -1.68
C 1.53 0.44 -0.91
N 0.74 1.51 -0.36
H -0.15 -1.78 -1.14
C -1.04 -0.09 -0.02
H 0.48 -0.78 2.36
O 1.33 -0.73 -0.16
H 2.59 0.68 -0.84
H 1.03 2.41 -0.74
O -0.22 -2.02 0.87
C -0.67 1.26 -0.61
H 1.28 0.24 -1.97
H -1.08 -1.64 2.68
H -1.28 2.03 -0.15
C -0.46 -1.13 1.94
H -1.99 -0.42 -0.45

### C[C@@H](N)[C@@H]1N[C@@H](N)[C@@H](Cn2cccc2)[C@H]2NC[C@H](NO)C[C@@H]21, C15H28N6O

Rotational constants (GHz): 0.391, 0.186, 0.138

50
C15H28N6O
C 4.48 0.71 0.44
C -1.96 1.46 1.94
H -0.47 1.31 -0.95
H 1.44 -0.65 1.59
N 2.57 -1.79 -0.66
C -0.39 0.04 0.76
H 3.11 -1.88 0.20
C 1.18 -1.48 -0.37
C -1.00 0.41 -0.60
N 3.22 0.92 0.94
H -2.46 -3.36 -3.07
H -2.82 -1.26 -1.81
H -0.87 -0.15 -2.65
H 4.62 0.47 -0.60
C 1.98 0.86 0.19
H 2.63 -2.67 -1.16
H -2.12 2.81 0.28
N -1.87 -2.57 -0.53
H -2.50 0.60 2.35
C 5.38 0.85 1.47
H -2.69 -3.17 -0.54
H -0.04 1.91 1.51
C 1.09 -0.31 0.61
H -3.02 -0.08 -0.04
O -4.63 2.63 -0.31
H -1.07 -3.20 -0.55
C 3.31 1.19 2.28
H -0.91 -0.85 1.12
C 4.63 1.15 2.64
C -2.62 1.90 0.64
H 2.42 1.37 2.86
H 6.45 0.75 1.39
H 2.25 0.78 -0.87
H -4.49 1.41 1.19
N 0.57 -1.23 -1.67
H -2.93 1.10 -1.34
H 1.21 -0.65 -2.20
H 5.02 1.33 3.63
C -2.47 0.79 -0.40
H -0.71 -3.08 -3.03
N -4.00 2.26 0.93
H -4.97 3.51 -0.11
C -1.85 -1.76 -1.76
H 0.65 -2.32 0.09
H -2.02 2.26 2.68
N -0.56 1.08 1.78
H -1.77 -1.97 -3.92
C -0.78 -0.66 -1.69
C -1.69 -2.59 -3.02
H 1.47 1.82 0.31

### C[C@@H](N)[C@@H]1N[C@@H](N)[C@H](Cn2cccc2)[C@H]2NC[C@H](NO)C[C@@H]21, C15H28N6O

Rotational constants (GHz): 0.359, 0.222, 0.181

50
C15H28N6O
H -2.70 2.28 1.57
N 1.33 0.27 -2.61
C -0.92 -1.47 1.20
H -0.56 -3.66 -1.99
N -1.04 -2.32 0.01
H -0.48 1.16 -3.02
H 0.29 -1.18 2.91
H -1.67 2.82 3.68
C -0.11 0.17 -2.79
H -1.44 5.11 2.68
N -1.13 1.89 -0.67
H 0.42 0.64 -0.14
H -1.91 -0.41 -1.80
C -0.42 -1.80 -1.20
N 1.53 -0.91 1.31
C -1.10 0.93 2.08
C -1.32 -0.02 0.90
H 1.61 -3.23 2.79
H -0.03 1.00 2.30
N -1.30 3.22 2.83
H 0.66 -1.81 -1.04
C -0.65 0.55 -0.35
C -0.84 -0.37 -1.55
H -0.37 -2.50 -3.13
O -2.09 4.41 2.66
C 3.48 -0.28 -2.44
H 2.32 -0.90 1.94
H 0.91 -3.63 1.21
C 2.24 -0.73 -2.82
C 0.43 -1.65 1.93
H -1.61 0.56 2.97
C -0.96 2.81 0.45
C -1.62 2.32 1.73
H 1.42 2.25 -1.84
H -0.30 -0.47 -3.65
H 0.11 2.92 0.63
H -1.35 3.79 0.17
H 4.40 -0.83 -2.51
H -2.40 -0.05 0.69
C 3.31 1.05 -1.97
H -0.10 -3.63 2.65
H 4.08 1.71 -1.61
H -2.12 1.84 -0.91
H -2.03 -2.45 -0.20
H 1.94 -1.67 -3.25
C 1.98 1.36 -2.09
N -0.84 -2.72 -2.25
H -1.65 -1.87 1.91
H 1.86 -1.38 0.47
C 0.73 -3.13 2.16

### C[C@@H](N)[C@H]1N[C@@H](N)[C@@H](Cn2cccc2)[C@H]2NC[C@H](NO)C[C@@H]21, C15H28N6O

Rotational constants (GHz): 0.352, 0.226, 0.202

50
C15H28N6O
C -1.17 -1.65 1.91
N 2.12 1.03 -0.81
H -1.51 -1.77 -3.13
H -2.97 -0.84 1.02
C -0.08 -1.94 -1.69
H -2.56 3.33 -0.04
N -1.16 1.11 -1.98
C -2.31 -0.64 1.86
N -0.75 -2.39 -2.89
C -0.05 0.48 -2.67
H 4.37 2.94 2.77
N -0.97 -1.87 -0.53
H -1.00 -3.65 2.27
H -1.95 0.38 1.77
H 2.35 1.67 3.56
H -1.17 -3.29 -2.71
C 0.71 -0.65 -1.95
H -2.90 -0.73 2.77
C 2.97 1.31 0.33
H 2.01 -0.64 2.04
N 2.96 1.67 2.74
C -0.23 -1.54 0.69
H -1.66 -1.14 -0.69
N -1.73 -2.99 2.05
C -3.22 1.56 -1.23
H 0.66 -2.70 -1.44
H -0.43 0.08 -3.62
H -0.57 -1.46 2.80
H 3.51 2.24 0.15
H 0.53 -2.32 0.81
C -2.48 0.71 -2.02
H -0.10 2.66 -1.00
C -1.06 2.21 -1.18
H 2.68 1.00 -1.65
H 0.65 1.27 -2.92
H 2.15 -1.05 -0.45
C -2.32 2.51 -0.69
O 3.42 3.03 2.68
H -4.28 1.51 -1.08
H -2.79 -0.11 -2.65
H -2.10 -3.27 1.15
H 1.42 2.29 1.43
C 1.32 0.17 1.80
C 1.42 -0.25 -0.66
C 2.11 1.45 1.57
H 3.71 0.51 0.52
H 1.49 -0.92 -2.68
H 0.66 0.30 2.67
C 0.50 -0.19 0.56
H -0.25 0.59 0.40

### Sc1ccc2cccc(Br)c2c1, C10H7BrS

Rotational constants (GHz): 0.819, 0.448, 0.290

19
C10H7BrS
S -3.18 2.24 0.96
Br -1.68 -2.90 -0.80
H -3.97 1.20 0.68
C 0.87 0.32 0.04
C 2.23 -1.55 -0.66
H -2.47 -0.46 0.04
C -1.57 0.13 0.16
C -0.16 -1.79 -0.56
H 1.15 -3.36 -1.16
H 1.64 2.26 0.59
C 1.07 -2.33 -0.83
C 2.13 -0.25 -0.24
H 3.20 -1.98 -0.88
C -0.32 -0.45 -0.12
C -1.66 1.44 0.59
C 0.74 1.66 0.47
C -0.48 2.21 0.74
H -0.56 3.24 1.07
H 3.01 0.36 -0.11